Calculated reaction thermochemistry (isolated molecules, 298.15 K, ±3 kJ/mol):

| reaction | type | heat of reaction (kJ/mol) |
| --- | --- | --- |
| CSCC=CP(C)(C)=O + chlorine (ClCl) ⇌ CP(C)(=O)C=CCSCCl + hydrogen chloride (Cl) | chlorination of a saturated carbon | -110.2 |
| NN(C(=O)NCCC(=O)C1CCCC2CNCC21)c1nc(Cl)ns1 + hydrogen ([H][H]) ⇌ NN(C(=O)NCCC(O)C1CCCC2CNCC21)c1nc(Cl)ns1 | hydrogenation of the C=O bond | -34.8 |
| Fc1ncccc1C1CC1 + nitric acid (O[N+](=O)[O-]) ⇌ O=[N+]([O-])c1cnc(F)c(C2CC2)c1 + water (O) | nitration of the aromatic ring with nitric acid | -117.9 |